Conformers, calculated (gas phase, atoms numbered as in the SMILES, hydrogens last, from a machine-learned potential, ±0.4 kJ/mol)

O=C(O)C[C@@H](CO)c1ccccc1:

conformer: shape | energy above the lowest (kJ/mol)
1: O1-C2-O3-H14 -1°; O1-C2-C4-C5 11°; C2-C4-C5-C6 80°; C4-C5-C6-O7 -48°; C5-C6-O7-H20 -49°; hydrogen bond O7-H···O1 2.24 Å | 0.0
2: O1-C2-O3-H14 0°; O1-C2-C4-C5 62°; C2-C4-C5-C6 -54°; C4-C5-C6-O7 -44°; C5-C6-O7-H20 83°; hydrogen bond O7-H···O1 2.15 Å | 1.8
3: O1-C2-O3-H14 -1°; O1-C2-C4-C5 -25°; C2-C4-C5-C6 170°; C4-C5-C6-O7 -178°; C5-C6-O7-H20 -56° | 2.0
4: O1-C2-O3-H14 -1°; O1-C2-C4-C5 130°; C2-C4-C5-C6 180°; C4-C5-C6-O7 -59°; C5-C6-O7-H20 -179° | 6.1
5: O1-C2-O3-H14 -1°; O1-C2-C4-C5 -25°; C2-C4-C5-C6 164°; C4-C5-C6-O7 53°; C5-C6-O7-H20 176° | 7.0

O=C(O)C[C@@H](c1ccccc1)C(F)(F)F:

1: O1-C2-O3-H16 1°; O1-C2-C4-C5 22°; C2-C4-C5-C6 71°; C4-C5-C6-C7 59°; C4-C5-C12-F13 -58° | 0.0
2: O1-C2-O3-H16 1°; O1-C2-C4-C5 -134°; C2-C4-C5-C6 57°; C4-C5-C6-C7 49°; C4-C5-C12-F13 59° | 3.6
3: O1-C2-O3-H16 1°; O1-C2-C4-C5 -133°; C2-C4-C5-C6 54°; C4-C5-C6-C7 40°; C4-C5-C12-F13 177° | 3.7
4: O1-C2-O3-H16 0°; O1-C2-C4-C5 -26°; C2-C4-C5-C6 152°; C4-C5-C6-C7 -135°; C4-C5-C12-F13 53° | 4.5
5: O1-C2-O3-H16 -1°; O1-C2-C4-C5 137°; C2-C4-C5-C6 164°; C4-C5-C6-C7 -131°; C4-C5-C12-F13 -63° | 7.9

O=C(O)C[C@@H](c1ccccc1)c1ccc(F)cc1:

1: O1-C2-O3-H19 -1°; O1-C2-C4-C5 -26°; C2-C4-C5-C6 165°; C4-C5-C6-C7 -160°; C4-C5-C12-C13 100° | 0.0
2: O1-C2-O3-H19 1°; O1-C2-C4-C5 27°; C2-C4-C5-C6 70°; C4-C5-C6-C7 79°; C4-C5-C12-C13 -21° | 0.9
3: O1-C2-O3-H19 -1°; O1-C2-C4-C5 -33°; C2-C4-C5-C6 171°; C4-C5-C6-C7 80°; C4-C5-C12-C13 163° | 2.0
4: O1-C2-O3-H19 3°; O1-C2-C4-C5 -80°; C2-C4-C5-C6 -46°; C4-C5-C6-C7 90°; C4-C5-C12-C13 -14° | 10.6

O=C[C@@H](OC(F)(F)F)c1ccccc1:

1: O1-C2-C3-O4 154°; C2-C3-O4-C5 -84°; C3-O4-C5-F6 -65°; C2-C3-C9-C10 -106° | 0.0
2: O1-C2-C3-O4 151°; C2-C3-O4-C5 -82°; C3-O4-C5-F6 57°; C2-C3-C9-C10 82° | 0.2
3: O1-C2-C3-O4 153°; C2-C3-O4-C5 -146°; C3-O4-C5-F6 64°; C2-C3-C9-C10 85° | 1.9
4: O1-C2-C3-O4 -166°; C2-C3-O4-C5 78°; C3-O4-C5-F6 -161°; C2-C3-C9-C10 -31° | 13.9

O=CC(c1ccccc1)c1ccccc1:

1: O1-C2-C3-C4 119°; C2-C3-C4-C5 71°; C2-C3-C10-C11 -151° | 0.0
2: O1-C2-C3-C4 -5°; C2-C3-C4-C5 124°; C2-C3-C10-C11 -49° | 3.0
3: O1-C2-C3-C4 10°; C2-C3-C4-C5 111°; C2-C3-C10-C11 36° | 3.1
4: O1-C2-C3-C4 123°; C2-C3-C4-C5 -49°; C2-C3-C10-C11 52° | 3.9
5: O1-C2-C3-C4 119°; C2-C3-C4-C5 -79°; C2-C3-C10-C11 154° | 4.0

O=C[C@@H](c1ccccc1)c1ccncc1:

1: O1-C2-C3-C4 119°; C2-C3-C4-C5 72°; C2-C3-C10-C11 31° | 0.0
2: O1-C2-C3-C4 -120°; C2-C3-C4-C5 -133°; C2-C3-C10-C11 129° | 2.5
3: O1-C2-C3-C4 -120°; C2-C3-C4-C5 57°; C2-C3-C10-C11 -46° | 3.1
4: O1-C2-C3-C4 -127°; C2-C3-C4-C5 78°; C2-C3-C10-C11 -39° | 3.7
5: O1-C2-C3-C4 -2°; C2-C3-C4-C5 111°; C2-C3-C10-C11 137° | 4.5